Conformers of CC(C)(C)[C@@H]1CN1c1cccs1, computed (gas phase, atoms numbered as in the SMILES, hydrogens last, machine-learned potential, ±0.4 kJ/mol)

conformer,shape,relative energy (kJ/mol)
1,C1-C2-C5-C6 -97°; C6-N7-C8-C9 -43°,0.00
2,C1-C2-C5-C6 145°; C6-N7-C8-C9 118°,1.08
3,C1-C2-C5-C6 31°; C6-N7-C8-C9 -156°,21.28